Computed bond lengths and angles (isolated molecules, atoms numbered as in the SMILES, hydrogens last)

O=C(/C=C(/O)OC(F)(F)F)COC(F)(F)F

| bond | length (Å) |
| --- | --- |
| O1=C2 | 1.214 |
| C2-C3 | 1.464 |
| C3=C4 | 1.339 |
| C4-O5 | 1.335 |
| C4-O6 | 1.370 |
| O6-C7 | 1.362 |
| C7-F8 | 1.342 |
| C7-F9 | 1.319 |
| C7-F10 | 1.310 |
| C2-C11 | 1.520 |
| C11-O12 | 1.431 |
| O12-C13 | 1.340 |
| C13-F14 | 1.319 |
| C13-F15 | 1.336 |
| C13-F16 | 1.336 |

| angle | value (degrees) |
| --- | --- |
| O1-C2-C3 | 125.7 |
| O1-C2-C11 | 116.5 |
| C3-C2-C11 | 117.9 |
| C2-C3-C4 | 123.3 |
| C3-C4-O5 | 122.2 |
| C3-C4-O6 | 122.9 |
| O5-C4-O6 | 114.8 |
| C4-O6-C7 | 117.3 |
| O6-C7-F8 | 110.6 |
| O6-C7-F9 | 112.8 |
| O6-C7-F10 | 107.7 |
| F8-C7-F9 | 107.2 |
| F8-C7-F10 | 108.4 |
| F9-C7-F10 | 110.1 |

O=C(/C=C(\O)OC(F)(F)F)COC(F)(F)F

| bond | length (Å) |
| --- | --- |
| O1=C2 | 1.250 |
| C2-C3 | 1.418 |
| C3=C4 | 1.370 |
| C4-O5 | 1.291 |
| C4-O6 | 1.350 |
| O6-C7 | 1.375 |
| C7-F8 | 1.317 |
| C7-F9 | 1.320 |
| C7-F10 | 1.320 |
| C2-C11 | 1.506 |
| C11-O12 | 1.428 |
| O12-C13 | 1.341 |
| C13-F14 | 1.336 |
| C13-F15 | 1.318 |
| C13-F16 | 1.336 |

| angle | value (degrees) |
| --- | --- |
| O1-C2-C3 | 123.2 |
| O1-C2-C11 | 115.7 |
| C3-C2-C11 | 121.0 |
| C2-C3-C4 | 116.1 |
| C3-C4-O5 | 124.4 |
| C3-C4-O6 | 118.1 |
| O5-C4-O6 | 117.5 |
| C4-O6-C7 | 120.2 |
| O6-C7-F8 | 105.9 |
| O6-C7-F9 | 111.9 |
| O6-C7-F10 | 112.0 |
| F8-C7-F9 | 109.0 |
| F8-C7-F10 | 108.9 |
| F9-C7-F10 | 109.0 |